Geometry (computed, gas phase, Å, at the energy minimum):

27
C9H11ClFN3O2
C 0.595 0.722 -0.641
O 3.848 -0.708 -1.819
C -1.851 0.768 0.439
Cl -0.063 -2.759 -1.472
H 0.474 -2.300 0.750
C 2.459 -0.689 -1.560
C -0.004 -0.432 -0.133
C 1.996 0.704 -1.195
F 2.068 1.498 -2.329
C 0.690 -1.763 -0.169
H -2.856 1.109 3.954
H -1.753 2.872 -0.034
H 1.896 -1.014 -2.440
C -1.244 1.917 -0.072
N -0.026 1.903 -0.599
H 2.687 1.134 -0.465
H -3.908 0.211 0.425
N -3.270 0.155 2.371
O -2.324 0.866 3.194
H -2.842 -0.762 2.272
H 4.016 -0.125 -2.563
C 2.183 -1.633 -0.408
H 2.651 -1.241 0.499
H -3.599 1.797 1.143
N -1.221 -0.402 0.412
H 2.621 -2.605 -0.618
C -3.224 0.778 1.059
SMILES: ONCc1cnc2c(n1)[C@@H](Cl)C[C@H](O)[C@H]2F

14
C4H6N2O2
C -1.567 0.386 1.742
C -0.197 1.538 0.570
H 0.316 -0.806 -3.048
H 0.193 2.443 0.145
H -2.410 0.238 2.392
H 1.815 -1.062 0.413
H 0.042 -1.976 -0.841
C 0.137 0.234 0.492
H 1.872 0.271 -0.746
O -1.294 1.656 1.379
N -0.767 -0.501 1.260
C 1.217 -0.455 -0.268
N 0.723 -1.371 -1.291
O -0.079 -0.595 -2.200
SMILES: ONCc1cocn1